Bond lengths and angles, computed (isolated molecules, atoms numbered as in the SMILES, hydrogens last):

C1CC[C@@]23SCC[C@H]2CCO[C@@H]3C1

bond: length (Å)
C1-C2: 1.535
C2-C3: 1.537
C3-C4: 1.534
C4-S5: 1.836
S5-C6: 1.848
C6-C7: 1.548
C7-C8: 1.513
C8-C9: 1.516
C9-C10: 1.551
C10-O11: 1.433
O11-C12: 1.410
C12-C13: 1.508
C13-C1: 1.537
C8-C4: 1.532
C12-C4: 1.533

angle: value (degrees)
C2-C1-C13: 113.7
C1-C2-C3: 114.6
C2-C3-C4: 108.9
C3-C4-S5: 107.9
C3-C4-C8: 119.5
C3-C4-C12: 104.8
S5-C4-C8: 99.5
S5-C4-C12: 118.9
C8-C4-C12: 107.0
C4-S5-C6: 90.8
S5-C6-C7: 108.9
C6-C7-C8: 103.9
C7-C8-C9: 125.1
C7-C8-C4: 105.8

C#CCCC(=S)C#C

bond: length (Å)
C1#C2: 1.205
C2-C3: 1.460
C3-C4: 1.537
C4-C5: 1.505
C5=S6: 1.628
C5-C7: 1.426
C7#C8: 1.209

angle: value (degrees)
C1-C2-C3: 178.4
C2-C3-C4: 111.3
C3-C4-C5: 110.9
C4-C5-S6: 123.4
C4-C5-C7: 115.6
S6-C5-C7: 121.1
C5-C7-C8: 177.8

C#CN1C[C@@H]2NCS[C@@]3(CN)CC[C@@H]3[C@@H]2[C@@H]1NC(C)=O

bond: length (Å)
C1#C2: 1.207
C2-N3: 1.348
N3-C4: 1.464
C4-C5: 1.532
C5-N6: 1.458
N6-C7: 1.447
C7-S8: 1.827
S8-C9: 1.823
C9-C10: 1.529
C10-N11: 1.456
C9-C12: 1.557
C12-C13: 1.544
C13-C14: 1.540
C14-C15: 1.520
C15-C16: 1.538
C16-N17: 1.428
N17-C18: 1.361
C18-C19: 1.511
C18=O20: 1.223
C16-N3: 1.475
C15-C5: 1.556
C14-C9: 1.567

angle: value (degrees)
C1-C2-N3: 178.8
C2-N3-C4: 117.2
C2-N3-C16: 117.4
C4-N3-C16: 107.2
N3-C4-C5: 103.7
C4-C5-N6: 109.7
C4-C5-C15: 104.1
N6-C5-C15: 114.5
C5-N6-C7: 115.8
N6-C7-S8: 113.5
C7-S8-C9: 99.4
S8-C9-C10: 109.6
S8-C9-C12: 117.2
S8-C9-C14: 113.5

C#CN1C[C@@H]2NCS[C@@]3(CN)CC[C@@H]3[C@H]2[C@@H]1NC(C)=O

bond: length (Å)
C1#C2: 1.208
C2-N3: 1.344
N3-C4: 1.477
C4-C5: 1.524
C5-N6: 1.447
N6-C7: 1.439
C7-S8: 1.864
S8-C9: 1.813
C9-C10: 1.536
C10-N11: 1.464
C9-C12: 1.552
C12-C13: 1.547
C13-C14: 1.544
C14-C15: 1.503
C15-C16: 1.521
C16-N17: 1.439
N17-C18: 1.362
C18-C19: 1.508
C18=O20: 1.218
C16-N3: 1.473
C15-C5: 1.531
C14-C9: 1.553

angle: value (degrees)
C1-C2-N3: 178.4
C2-N3-C4: 119.2
C2-N3-C16: 117.8
C4-N3-C16: 111.0
N3-C4-C5: 102.9
C4-C5-N6: 114.3
C4-C5-C15: 102.3
N6-C5-C15: 117.9
C5-N6-C7: 115.2
N6-C7-S8: 120.2
C7-S8-C9: 103.5
S8-C9-C10: 110.1
S8-C9-C12: 118.2
S8-C9-C14: 116.9

C#CN1C[C@@H]2NCS[C@@]3(CN)CC[C@@H]3[C@H]2[C@H]1NC(C)=O

bond: length (Å)
C1#C2: 1.208
C2-N3: 1.342
N3-C4: 1.467
C4-C5: 1.519
C5-N6: 1.447
N6-C7: 1.439
C7-S8: 1.861
S8-C9: 1.813
C9-C10: 1.536
C10-N11: 1.464
C9-C12: 1.551
C12-C13: 1.546
C13-C14: 1.544
C14-C15: 1.505
C15-C16: 1.531
C16-N17: 1.453
N17-C18: 1.363
C18-C19: 1.508
C18=O20: 1.218
C16-N3: 1.468
C15-C5: 1.534
C14-C9: 1.555

angle: value (degrees)
C1-C2-N3: 179.1
C2-N3-C4: 120.1
C2-N3-C16: 119.3
C4-N3-C16: 112.2
N3-C4-C5: 101.3
C4-C5-N6: 114.3
C4-C5-C15: 101.4
N6-C5-C15: 117.6
C5-N6-C7: 115.2
N6-C7-S8: 119.9
C7-S8-C9: 103.2
S8-C9-C10: 110.2
S8-C9-C12: 117.9
S8-C9-C14: 116.8

C#CN1C[C@@H]2NCS[C@@]3(CN)CC[C@H]3[C@@H]2[C@H]1NC(C)=O

bond: length (Å)
C1#C2: 1.208
C2-N3: 1.347
N3-C4: 1.469
C4-C5: 1.536
C5-N6: 1.455
N6-C7: 1.439
C7-S8: 1.835
S8-C9: 1.805
C9-C10: 1.530
C10-N11: 1.451
C9-C12: 1.546
C12-C13: 1.544
C13-C14: 1.551
C14-C15: 1.519
C15-C16: 1.529
C16-N17: 1.463
N17-C18: 1.362
C18-C19: 1.508
C18=O20: 1.220
C16-N3: 1.452
C15-C5: 1.568
C14-C9: 1.565

angle: value (degrees)
C1-C2-N3: 178.9
C2-N3-C4: 117.6
C2-N3-C16: 117.6
C4-N3-C16: 108.1
N3-C4-C5: 104.2
C4-C5-N6: 110.0
C4-C5-C15: 105.1
N6-C5-C15: 116.4
C5-N6-C7: 116.1
N6-C7-S8: 116.4
C7-S8-C9: 99.5
S8-C9-C10: 112.4
S8-C9-C12: 112.2
S8-C9-C14: 117.2